## Electron affinities of radicals (calculated, isolated molecules, 298.15 K, ±2 kJ/mol)

| radical | anion | electron affinity (kJ/mol) |
| --- | --- | --- |
| [O]Cc1c[nH]c2ccccc12 | [O-]Cc1c[nH]c2ccccc12 | 195.2 |
| C1=C(Cc2ccccc2)c2ccccc2[N]1 | c1ccc(Cc2c[n-]c3ccccc23)cc1 | 238.7 |
| C1=C(c2ccccc2)c2ccccc2[N]1 | c1ccc(-c2c[n-]c3ccccc23)cc1 | 245.7 |
| OCC1=C[N]c2ccccc21 | OCc1c[n-]c2ccccc12 | 256.3 |
| [SiH3]C1=C[N]c2ccccc21 | [SiH3]c1c[n-]c2ccccc12 | 271.6 |